# Calculated bond lengths and angles (gas phase, atoms numbered as in the SMILES, hydrogens last)

## C#C[C@@H](CS(C)(=O)=O)N=O

| bond | length (Å) |
| --- | --- |
| C1#C2 | 1.204 |
| C2-C3 | 1.456 |
| C3-C4 | 1.516 |
| C4-S5 | 1.783 |
| S5-C6 | 1.763 |
| S5=O7 | 1.435 |
| S5=O8 | 1.432 |
| C3-N9 | 1.540 |
| N9=O10 | 1.196 |
| C1-H11 | 1.062 |
| C3-H12 | 1.094 |
| C4-H13 | 1.088 |
| C4-H14 | 1.091 |
| C6-H15 | 1.086 |
| C6-H16 | 1.088 |
| C6-H17 | 1.086 |

| angle | value (degrees) |
| --- | --- |
| C1-C2-C3 | 177.5 |
| C2-C3-C4 | 114.8 |
| C2-C3-N9 | 105.6 |
| C4-C3-N9 | 112.9 |
| C3-C4-S5 | 113.6 |
| C4-S5-C6 | 105.4 |
| C4-S5-O7 | 107.3 |
| C4-S5-O8 | 106.6 |
| C6-S5-O7 | 108.3 |
| C6-S5-O8 | 107.8 |
| O7-S5-O8 | 120.4 |
| C3-N9-O10 | 113.8 |

## O=C(CO)C[C@@H](O)C(F)(F)F

| bond | length (Å) |
| --- | --- |
| O1=C2 | 1.216 |
| C2-C3 | 1.508 |
| C3-O4 | 1.395 |
| C2-C5 | 1.505 |
| C5-C6 | 1.521 |
| C6-O7 | 1.402 |
| C6-C8 | 1.517 |
| C8-F9 | 1.328 |
| C8-F10 | 1.342 |
| C8-F11 | 1.334 |
| C3-H12 | 1.095 |
| C3-H13 | 1.095 |
| O4-H14 | 0.966 |
| C5-H15 | 1.093 |
| C5-H16 | 1.092 |
| C6-H17 | 1.094 |
| O7-H18 | 0.962 |

| angle | value (degrees) |
| --- | --- |
| O1-C2-C3 | 119.6 |
| O1-C2-C5 | 122.6 |
| C3-C2-C5 | 117.8 |
| C2-C3-O4 | 111.9 |
| C2-C5-C6 | 111.4 |
| C5-C6-O7 | 112.1 |
| C5-C6-C8 | 110.5 |
| O7-C6-C8 | 106.6 |
| C6-C8-F9 | 111.7 |
| C6-C8-F10 | 109.8 |
| C6-C8-F11 | 112.0 |
| F9-C8-F10 | 107.7 |
| F9-C8-F11 | 108.0 |
| F10-C8-F11 | 107.4 |

## CC(C)c1ccc(CN)cn1

| bond | length (Å) |
| --- | --- |
| C1-C2 | 1.526 |
| C2-C3 | 1.527 |
| C2-C4 | 1.509 |
| C4:C5 | 1.396 |
| C5:C6 | 1.386 |
| C6:C7 | 1.392 |
| C7-C8 | 1.503 |
| C8-N9 | 1.463 |
| C7:C10 | 1.391 |
| C10:N11 | 1.335 |
| N11:C4 | 1.337 |
| C1-H12 | 1.090 |
| C1-H13 | 1.089 |
| C1-H14 | 1.090 |
| C2-H15 | 1.093 |
| C3-H16 | 1.090 |
| C3-H17 | 1.089 |
| C3-H18 | 1.090 |
| C5-H19 | 1.082 |
| C6-H20 | 1.081 |
| C8-H21 | 1.095 |
| C8-H22 | 1.092 |
| N9-H23 | 1.012 |
| N9-H24 | 1.011 |
| C10-H25 | 1.085 |

| angle | value (degrees) |
| --- | --- |
| C1-C2-C3 | 110.7 |
| C1-C2-C4 | 110.5 |
| C3-C2-C4 | 110.5 |
| C2-C4-C5 | 121.5 |
| C2-C4-N11 | 116.6 |
| C5-C4-N11 | 121.8 |
| C4-C5-C6 | 119.6 |
| C5-C6-C7 | 119.0 |
| C6-C7-C8 | 121.7 |
| C6-C7-C10 | 117.1 |
| C8-C7-C10 | 121.2 |
| C7-C8-N9 | 110.5 |
| C7-C10-N11 | 124.5 |
| C10-N11-C4 | 117.9 |

## C=CCC(=O)N(C)Cc1ccccc1

| bond | length (Å) |
| --- | --- |
| C1=C2 | 1.331 |
| C2-C3 | 1.504 |
| C3-C4 | 1.516 |
| C4=O5 | 1.224 |
| C4-N6 | 1.361 |
| N6-C7 | 1.448 |
| N6-C8 | 1.458 |
| C8-C9 | 1.507 |
| C9:C10 | 1.398 |
| C10:C11 | 1.389 |
| C11:C12 | 1.393 |
| C12:C13 | 1.389 |
| C13:C14 | 1.393 |
| C14:C9 | 1.392 |
| C1-H15 | 1.083 |
| C1-H16 | 1.080 |
| C2-H17 | 1.084 |
| C3-H18 | 1.092 |
| C3-H19 | 1.089 |
| C7-H20 | 1.091 |
| C7-H21 | 1.092 |
| C7-H22 | 1.083 |
| C8-H23 | 1.092 |
| C8-H24 | 1.087 |
| C10-H25 | 1.083 |
| C11-H26 | 1.081 |
| C12-H27 | 1.081 |
| C13-H28 | 1.081 |
| C14-H29 | 1.083 |

| angle | value (degrees) |
| --- | --- |
| C1-C2-C3 | 125.7 |
| C2-C3-C4 | 114.0 |
| C3-C4-O5 | 120.2 |
| C3-C4-N6 | 117.9 |
| O5-C4-N6 | 121.8 |
| C4-N6-C7 | 125.3 |
| C4-N6-C8 | 118.5 |
| C7-N6-C8 | 115.8 |
| N6-C8-C9 | 112.1 |
| C8-C9-C10 | 119.6 |
| C8-C9-C14 | 121.2 |
| C10-C9-C14 | 119.1 |
| C9-C10-C11 | 120.3 |
| C10-C11-C12 | 120.2 |

## O=C(CCCO)C1(C(=O)Oc2ccco2)CCCC1

| bond | length (Å) |
| --- | --- |
| O1=C2 | 1.209 |
| C2-C3 | 1.516 |
| C3-C4 | 1.522 |
| C4-C5 | 1.514 |
| C5-O6 | 1.424 |
| C2-C7 | 1.533 |
| C7-C8 | 1.509 |
| C8=O9 | 1.196 |
| C8-O10 | 1.369 |
| O10-C11 | 1.355 |
| C11:C12 | 1.354 |
| C12:C13 | 1.438 |
| C13:C14 | 1.350 |
| C14:O15 | 1.373 |
| C7-C16 | 1.553 |
| C16-C17 | 1.528 |
| C17-C18 | 1.525 |
| C18-C19 | 1.528 |
| C19-C7 | 1.551 |
| O15:C11 | 1.350 |
| C3-H20 | 1.091 |
| C3-H21 | 1.094 |
| C4-H22 | 1.089 |
| C4-H23 | 1.090 |
| C5-H24 | 1.093 |
| C5-H25 | 1.093 |
| O6-H26 | 0.959 |
| C12-H27 | 1.071 |
| C13-H28 | 1.075 |
| C14-H29 | 1.073 |
| C16-H30 | 1.086 |
| C16-H31 | 1.091 |
| C17-H32 | 1.092 |
| C17-H33 | 1.088 |
| C18-H34 | 1.089 |
| C18-H35 | 1.092 |
| C19-H36 | 1.092 |
| C19-H37 | 1.087 |

| angle | value (degrees) |
| --- | --- |
| O1-C2-C3 | 121.9 |
| O1-C2-C7 | 121.6 |
| C3-C2-C7 | 116.5 |
| C2-C3-C4 | 112.6 |
| C3-C4-C5 | 112.0 |
| C4-C5-O6 | 108.0 |
| C2-C7-C8 | 109.3 |
| C2-C7-C16 | 112.4 |
| C2-C7-C19 | 109.6 |
| C8-C7-C16 | 108.8 |
| C8-C7-C19 | 111.0 |
| C16-C7-C19 | 105.7 |
| C7-C8-O9 | 127.5 |
| C7-C8-O10 | 108.7 |

## C#Cc1cccc(OCSC)c1

| bond | length (Å) |
| --- | --- |
| C1#C2 | 1.207 |
| C2-C3 | 1.431 |
| C3:C4 | 1.394 |
| C4:C5 | 1.391 |
| C5:C6 | 1.385 |
| C6:C7 | 1.395 |
| C7-O8 | 1.366 |
| O8-C9 | 1.411 |
| C9-S10 | 1.799 |
| S10-C11 | 1.801 |
| C7:C12 | 1.388 |
| C12:C3 | 1.402 |
| C1-H13 | 1.061 |
| C4-H14 | 1.079 |
| C5-H15 | 1.080 |
| C6-H16 | 1.080 |
| C9-H17 | 1.091 |
| C9-H18 | 1.087 |
| C11-H19 | 1.088 |
| C11-H20 | 1.087 |
| C11-H21 | 1.087 |
| C12-H22 | 1.078 |

| angle | value (degrees) |
| --- | --- |
| C1-C2-C3 | 179.9 |
| C2-C3-C4 | 120.3 |
| C2-C3-C12 | 119.2 |
| C4-C3-C12 | 120.4 |
| C3-C4-C5 | 119.4 |
| C4-C5-C6 | 120.6 |
| C5-C6-C7 | 119.9 |
| C6-C7-O8 | 115.1 |
| C6-C7-C12 | 120.3 |
| O8-C7-C12 | 124.6 |
| C7-O8-C9 | 118.5 |
| O8-C9-S10 | 114.8 |
| C9-S10-C11 | 98.3 |
| C7-C12-C3 | 119.4 |